**Reaction enthalpies from bond strengths (calculated, gas phase, 298.15 K, bond dissociation enthalpies in kJ/mol, from a machine-learned potential, ±2 kJ/mol)**

OCC1CCC(Cl)CC1 + CCl (chloromethane) -> CC1CCC(Cl)CC1 + OCCl: ΔH -12.7 kJ/mol
  broken: C-C in OCC1CCC(Cl)CC1 360.4, C-Cl in CCl (chloromethane) 349.7
  formed: C-C in CC1CCC(Cl)CC1 374.7, C-Cl in OCCl 348.1

OCCC1CCC(C2CO2)CC1 + Br (hydrogen bromide) -> OCCC1CCC(Br)CC1 + C1CO1 (ethylene oxide): ΔH 23.1 kJ/mol
  broken: C-C in OCCC1CCC(C2CO2)CC1 397.3, Br-H in Br (hydrogen bromide) 364.7
  formed: C-Br in OCCC1CCC(Br)CC1 304.1, C-H in C1CO1 (ethylene oxide) 434.8